# Computed reaction enthalpies from bond strengths (isolated molecules, 298.15 K, bond dissociation enthalpies in kJ/mol, ±3 kJ/mol)

CC(=O)NC=CC1CC1P(C)C + ammonia, N -> CC(=O)NN + C=CC1CC1P(C)C
Broken: N-C in CC(=O)NC=CC1CC1P(C)C 465.7, N-H in ammonia, N 448.6
Formed: N-N in CC(=O)NN 321.1, C-H in C=CC1CC1P(C)C 466.0
ΔH = 914.3 - 787.1 = 127.2 kJ/mol

CC(=O)NC=CC1CC1c1ccccc1 + hydrogen peroxide, OO -> CC(=O)NC=CO + OC1CC1c1ccccc1
Broken: C-C in CC(=O)NC=CC1CC1c1ccccc1 473.3, O-O in hydrogen peroxide, OO 209.5
Formed: C-O in CC(=O)NC=CO 469.3, C-O in OC1CC1c1ccccc1 427.0
ΔH = 682.8 - 896.3 = -213.5 kJ/mol